Computed positions (Å), molecules relaxed and distorted. Atoms in the order of the SMILES, hydrogens last

**C=C/C=C/C=N/N**

Relaxed:
| atom | x (Å) | y (Å) | z (Å) |
| --- | --- | --- | --- |
| C1 | 1.504 | 1.007 | 2.930 |
| C2 | 0.739 | 0.183 | 2.201 |
| C3 | 0.495 | 0.358 | 0.784 |
| C4 | -0.269 | -0.475 | 0.052 |
| C5 | -0.500 | -0.291 | -1.360 |
| N6 | -1.240 | -1.116 | -2.007 |
| N7 | -1.354 | -0.906 | -3.363 |
| H8 | 1.985 | 1.865 | 2.479 |
| H9 | 1.665 | 0.842 | 3.984 |
| H10 | 0.268 | -0.671 | 2.674 |
| H11 | 0.964 | 1.211 | 0.303 |
| H12 | -0.744 | -1.333 | 0.510 |
| H13 | -0.026 | 0.558 | -1.860 |
| H14 | -2.221 | -1.298 | -3.690 |
| H15 | -1.265 | 0.066 | -3.637 |

1101 meV higher:
| atom | x (Å) | y (Å) | z (Å) |
| --- | --- | --- | --- |
| C1 | 1.524 | 1.003 | 2.942 |
| C2 | 0.740 | 0.209 | 2.268 |
| C3 | 0.406 | 0.336 | 0.798 |
| C4 | -0.295 | -0.537 | 0.034 |
| C5 | -0.459 | -0.263 | -1.319 |
| N6 | -1.262 | -1.080 | -2.059 |
| N7 | -1.386 | -0.877 | -3.354 |
| H8 | 2.086 | 1.810 | 2.480 |
| H9 | 1.668 | 0.865 | 3.937 |
| H10 | 0.305 | -0.642 | 2.743 |
| H11 | 0.954 | 1.216 | 0.294 |
| H12 | -0.733 | -1.315 | 0.510 |
| H13 | -0.039 | 0.588 | -1.821 |
| H14 | -2.252 | -1.342 | -3.744 |
| H15 | -1.272 | -0.022 | -3.639 |

**C=C(C)[C@H](OC(F)(F)F)c1ccccc1**

Relaxed:
| atom | x (Å) | y (Å) | z (Å) |
| --- | --- | --- | --- |
| C1 | -2.588 | -1.105 | -0.889 |
| C2 | -1.712 | -0.114 | -0.727 |
| C3 | -1.518 | 0.993 | -1.715 |
| C4 | -0.831 | -0.093 | 0.494 |
| O5 | -1.056 | 1.174 | 1.161 |
| C6 | -1.172 | 1.105 | 2.490 |
| F7 | -0.119 | 0.524 | 3.074 |
| F8 | -2.250 | 0.408 | 2.876 |
| F9 | -1.286 | 2.334 | 2.962 |
| C10 | 0.632 | -0.249 | 0.145 |
| C11 | 1.095 | -1.515 | -0.209 |
| C12 | 2.422 | -1.702 | -0.573 |
| C13 | 3.298 | -0.621 | -0.588 |
| C14 | 2.839 | 0.642 | -0.238 |
| C15 | 1.509 | 0.830 | 0.127 |
| H16 | -2.705 | -1.881 | -0.144 |
| H17 | -3.211 | -1.163 | -1.770 |
| H18 | -2.209 | 0.890 | -2.548 |
| H19 | -1.685 | 1.960 | -1.241 |
| H20 | -0.499 | 0.992 | -2.102 |
| H21 | -1.135 | -0.899 | 1.162 |
| H22 | 0.412 | -2.356 | -0.201 |
| H23 | 2.772 | -2.689 | -0.839 |
| H24 | 4.332 | -0.766 | -0.867 |
| H25 | 3.514 | 1.486 | -0.245 |
| H26 | 1.155 | 1.812 | 0.405 |

615 meV higher:
| atom | x (Å) | y (Å) | z (Å) |
| --- | --- | --- | --- |
| C1 | -2.588 | -1.105 | -0.889 |
| C2 | -1.625 | -0.015 | -0.710 |
| C3 | -1.518 | 0.993 | -1.715 |
| C4 | -0.831 | -0.093 | 0.494 |
| O5 | -1.056 | 1.174 | 1.161 |
| C6 | -1.172 | 1.105 | 2.490 |
| F7 | -0.119 | 0.524 | 3.074 |
| F8 | -2.250 | 0.408 | 2.876 |
| F9 | -1.286 | 2.334 | 2.962 |
| C10 | 0.632 | -0.249 | 0.145 |
| C11 | 1.095 | -1.515 | -0.209 |
| C12 | 2.422 | -1.702 | -0.573 |
| C13 | 3.298 | -0.621 | -0.588 |
| C14 | 2.839 | 0.642 | -0.238 |
| C15 | 1.509 | 0.830 | 0.127 |
| H16 | -2.705 | -1.881 | -0.144 |
| H17 | -3.211 | -1.163 | -1.770 |
| H18 | -2.209 | 0.890 | -2.548 |
| H19 | -1.685 | 1.960 | -1.241 |
| H20 | -0.499 | 0.992 | -2.102 |
| H21 | -1.135 | -0.899 | 1.162 |
| H22 | 0.412 | -2.356 | -0.201 |
| H23 | 2.772 | -2.689 | -0.839 |
| H24 | 4.332 | -0.766 | -0.867 |
| H25 | 3.514 | 1.486 | -0.245 |
| H26 | 1.155 | 1.812 | 0.405 |